**Bond strengths (computed, isolated molecules, 298.15 K, ±0.02 eV)**

CP(C)CC(=O)NCCCl:

bond  radicals formed                             bond dissociation enthalpy (eV)
N-H   CP(C)CC(=O)[N]CCCl + [H] (hydrogen atom)    4.759
C-H   CP(C)CC(=O)NC[CH]Cl + [H] (hydrogen atom)   4.302
C-N   CP(C)C[C]=O + [NH]CCCl                      4.252
C-H   [CH2]P(C)CC(=O)NCCCl + [H] (hydrogen atom)  4.222
C-N   CP(C)CC([NH])=O + [CH2]CCl                  4.211
C-H   CP(C)[CH]C(=O)NCCCl + [H] (hydrogen atom)   4.048
C-H   CP(C)CC(=O)N[CH]CCl + [H] (hydrogen atom)   4.013
C-Cl  [CH2]CNC(=O)CP(C)C + [Cl] (chlorine atom)   3.763
C-C   [CH2]P(C)C + O=[C]NCCCl                     3.704
C-C   [CH2]NC(=O)CP(C)C + [CH2]Cl                 3.632
C-P   [CH3] (methyl radical) + C[P]CC(=O)NCCCl    3.239
C-P   C[P]C + [CH2]C(=O)NCCCl                     3.098

C#CCOC(=O)C(N)NC(C)=O:

bond  radicals formed                                  bond dissociation enthalpy (eV)
C-H   [C]#CCOC(=O)C(N)NC(C)=O + [H] (hydrogen atom)    5.800
C-C   [C]#C + [CH2]OC(=O)C(N)NC(C)=O                   5.182
N-H   C#CCOC(=O)C(N)[N]C(C)=O + [H] (hydrogen atom)    4.705
N-H   C#CCOC(=O)C([NH])NC(C)=O + [H] (hydrogen atom)   4.377
C-O   C#CC[O] + CC(=O)NC(N)[C]=O                       4.316
C-H   C#CCOC(=O)C(N)NC([CH2])=O + [H] (hydrogen atom)  4.274
C-N   C#CCOC(=O)C([NH])N + C[C]=O (acetyl radical)     4.189
C-C   C#CCOC(=O)C(N)N[C]=O + [CH3] (methyl radical)    3.859
C-H   C#C[CH]OC(=O)C(N)NC(C)=O + [H] (hydrogen atom)   3.812
C-C   C#CCO[C]=O + CC(=O)N[CH]N                        3.681
C-N   C#CCOC(=O)[CH]N + CC([NH])=O                     3.331
C-O   C#C[CH2] + CC(=O)NC(N)C([O])=O                   3.215
C-H   C#CCOC(=O)[C](N)NC(C)=O + [H] (hydrogen atom)    3.189
C-N   C#CCOC(=O)[CH]NC(C)=O + [NH2] (amino radical)    3.059

CP(C)c1[nH]ncc1Cl:

bond  radicals formed                              bond dissociation enthalpy (eV)
C-H   CP(C)c1[nH]n[c]c1Cl + [H] (hydrogen atom)    5.135
N-H   CP(C)C1=C(Cl)C=N[N]1 + [H] (hydrogen atom)   4.491
C-Cl  CP(C)c1[c]cn[nH]1 + [Cl] (chlorine atom)     4.416
C-H   [CH2]P(C)c1[nH]ncc1Cl + [H] (hydrogen atom)  4.265
C-P   C[P]C + Clc1[c][nH]nc1                       4.209
C-P   [CH3] (methyl radical) + C[P]c1[nH]ncc1Cl    3.132

C#CC1=CC2C=CCC1C2:

bond  radicals formed                             bond dissociation enthalpy (eV)
C-C   [C]#C + [C]1=CC2C=CCC1C2                    6.208
C-H   [C]#CC1=CC2C=CCC1C2 + [H] (hydrogen atom)   5.524
C-H   C#CC1=[C]C2C=CCC1C2 + [H] (hydrogen atom)   4.975
C-H   C#CC1=CC2[C]=CCC1C2 + [H] (hydrogen atom)   4.779
C-H   C#CC1=CC2C=[C]CC1C2 + [H] (hydrogen atom)   4.734
C-H   C#CC1=CC2[CH]C1CC=C2 + [H] (hydrogen atom)  4.513
C-H   C#CC1=C[C]2C=CCC1C2 + [H] (hydrogen atom)   4.505
C-H   C#CC1=CC2C=CC[C]1C2 + [H] (hydrogen atom)   4.485
C-H   C#CC1=CC2C=C[CH]C1C2 + [H] (hydrogen atom)  3.660

C=Cc1ccnc([N+](=O)[O-])c1:

bond  radicals formed                                     bond dissociation enthalpy (eV)
C-C   [CH]=C (vinyl radical) + O=[N+]([O-])c1c[c]ccn1     5.067
C-H   C=Cc1[c]c([N+](=O)[O-])ncc1 + [H] (hydrogen atom)   4.971
C-H   C=Cc1[c]cnc([N+](=O)[O-])c1 + [H] (hydrogen atom)   4.938
C-H   [CH]=Cc1ccnc([N+](=O)[O-])c1 + [H] (hydrogen atom)  4.823
C-H   C=Cc1c[c]nc([N+](=O)[O-])c1 + [H] (hydrogen atom)   4.725
C-H   C=[C]c1ccnc([N+](=O)[O-])c1 + [H] (hydrogen atom)   4.511
C-N   C=Cc1c[c]ncc1 + O=[N+][O-]                          2.889

CCOc1ncsc1F:

bond  radicals formed                          bond dissociation enthalpy (eV)
C-F   CCOc1[c]scn1 + [F] (fluorine atom)       5.272
C-H   CCOc1n[c]sc1F + [H] (hydrogen atom)      4.816
C-O   CC[O] + Fc1[c]ncs1                       4.518
C-H   [CH2]COc1ncsc1F + [H] (hydrogen atom)    4.468
C-H   C[CH]Oc1ncsc1F + [H] (hydrogen atom)     4.210
C-C   [CH3] (methyl radical) + [CH2]Oc1ncsc1F  3.887
C-O   [CH2]C (ethyl radical) + [O]c1ncsc1F     2.682

O=C(COc1ccccc1)C(O)c1cccs1:

bond  radicals formed                                        bond dissociation enthalpy (eV)
C-H   O=C(COc1ccccc1)C(O)c1cc[c]s1 + [H] (hydrogen atom)     5.096
C-H   O=C(COc1ccccc1)C(O)c1[c]ccs1 + [H] (hydrogen atom)     5.031
C-H   O=C(COc1ccccc1)C(O)c1c[c]cs1 + [H] (hydrogen atom)     5.002
C-H   O=C(COc1cc[c]cc1)C(O)c1cccs1 + [H] (hydrogen atom)     4.938
C-H   O=C(COc1c[c]ccc1)C(O)c1cccs1 + [H] (hydrogen atom)     4.894
C-H   O=C(COc1[c]cccc1)C(O)c1cccs1 + [H] (hydrogen atom)     4.892
O-H   [O]C(C(=O)COc1ccccc1)c1cccs1 + [H] (hydrogen atom)     4.712
C-O   [O]CC(=O)C(O)c1cccs1 + [c]1ccccc1 (phenyl radical)     4.422
C-C   O=C([CH]O)COc1ccccc1 + [c]1cccs1                       3.833
C-H   O=C([CH]Oc1ccccc1)C(O)c1cccs1 + [H] (hydrogen atom)    3.722
C-C   O=[C]C(O)c1cccs1 + [CH2]Oc1ccccc1                      3.664
C-O   O=C([CH]c1cccs1)COc1ccccc1 + [OH] (hydroxyl radical)   3.257
C-H   O=C(COc1ccccc1)[C](O)c1cccs1 + [H] (hydrogen atom)     3.147
C-C   O=[C]COc1ccccc1 + O[CH]c1cccs1                         3.038
C-O   [CH2]C(=O)C(O)c1cccs1 + [O]c1ccccc1 (phenoxy radical)  2.562